## Enthalpies of isomers (calculated, isolated molecules, 298.15 K)

### C8H12N4O2 (±0.6 kcal/mol)

| isomer | enthalpy above the lowest of these (kcal/mol) |
| --- | --- |
| C=C[C@](C)(CO)c1nncnc1NO | 76.6 |
| CC(=O)Nc1cc(NN)c(O)cc1N | 9.9 |
| O=C(N[C@H]1CCCCO1)c1ncn[nH]1 | 0.1 |
| O=C(Nc1ncc[nH]1)[C@H]1NCCCO1 | 0.0 |

### C14H16O2S (±0.3 kcal/mol)

| isomer | enthalpy above the lowest of these (kcal/mol) |
| --- | --- |
| Cc1ccc(/C=C/C=C\C=C/S(C)(=O)=O)cc1 | 4.3 |
| Cc1ccc(/C=C/C=C/C=C\S(C)(=O)=O)cc1 | 2.1 |
| Cc1ccc(/C=C/C=C\C=C\S(C)(=O)=O)cc1 | 1.3 |
| Cc1ccc(/C=C/C=C/C=C/S(C)(=O)=O)cc1 | 0.0 |

### C6H10Cl2 (±0.18 kcal/mol)

| isomer | enthalpy above the lowest of these (kcal/mol) |
| --- | --- |
| ClC[C@H]1CC[C@H]1CCl | 1.7 |
| ClC[C@H]1CC[C@@H]1CCl | 0.0 |

### C4H7NO3S (±0.19 kcal/mol)

| isomer | enthalpy above the lowest of these (kcal/mol) |
| --- | --- |
| C=C[C@H]([N+](=O)[O-])[S@](C)=O | 0.0 |
| C=C[C@H]([N+](=O)[O-])[S@@](C)=O | 0.0 |

### C15H22N2OS (±0.3 kcal/mol)

| isomer | enthalpy above the lowest of these (kcal/mol) |
| --- | --- |
| c1cnc(S[C@H]2CC[C@@H](C[C@@H]3CCCCO3)C2)cn1 | 0.3 |
| c1cnc(S[C@H]2CC[C@H](C[C@H]3CCCCO3)C2)cn1 | 0.1 |
| c1cnc(S[C@H]2CC[C@@H](C[C@H]3CCCCO3)C2)cn1 | 0.1 |
| c1cnc(S[C@H]2CC[C@H](C[C@@H]3CCCCO3)C2)cn1 | 0.0 |

### C15H21F3N2O (±0.3 kcal/mol)

| isomer | enthalpy above the lowest of these (kcal/mol) |
| --- | --- |
| C#C[C@]1(/C=N\O)C[C@H]2CNCC[C@@]2(C(F)(F)F)C[C@H]1CC | 5.6 |
| C#C[C@]1(/C=N/O)C[C@@H]2CNCC[C@]2(C(F)(F)F)C[C@@H]1CC | 5.5 |
| C#C[C@]1(/C=N/O)C[C@H]2CNCC[C@@]2(C(F)(F)F)C[C@@H]1CC | 2.0 |
| C#C[C@]1(/C=N/O)C[C@@H]2CNCC[C@]2(C(F)(F)F)C[C@H]1CC | 0.0 |

### C16H20 (±0.3 kcal/mol)

| isomer | enthalpy above the lowest of these (kcal/mol) |
| --- | --- |
| C=CC[C@H](C=C)C[C@H](C=C)c1ccccc1 | 0.1 |
| C=CC[C@H](C=C)C[C@@H](C=C)c1ccccc1 | 0.0 |

### C4H4N2O2 (±0.4 kcal/mol)

| isomer | enthalpy above the lowest of these (kcal/mol) |
| --- | --- |
| O/N=C\c1cnoc1 | 52.4 |
| N#CC/C(C=O)=N\O | 30.4 |
| O=Cc1cc(O)[nH]n1 | 0.0 |